## Deprotonation enthalpies of C[Si](C)(CS(N)(=O)=O)c1oc(OCc2ccco2)nc1C(=O)O, calculated (isolated molecules, 298.15 K, ±3 kJ/mol)

ion formed: atom; deprotonation enthalpy (kJ/mol)
C[Si](C)(CS(N)(=O)=O)c1oc(OCc2ccco2)nc1C(=O)[O-]: O; 1369
C[Si](C)(CS([NH-])(=O)=O)c1oc(OCc2ccco2)nc1C(=O)O: N; 1425
C[Si](C)([CH-]S(N)(=O)=O)c1oc(OCc2ccco2)nc1C(=O)O: C; 1446